# Computed geometry (isolated molecules, Å, at the energy minimum)

20
C8H8N4
C -0.75 -2.38 0.30
H 0.21 4.74 2.14
H -0.32 -4.16 -2.30
C -0.17 -1.46 -0.63
C -0.24 2.70 1.81
N -0.37 -3.44 -1.62
H -1.05 -2.16 1.31
H -1.24 -4.53 -0.00
N 1.17 3.93 0.55
N -0.11 0.52 0.69
H -0.93 2.51 2.61
H 1.73 2.43 -0.78
C 0.24 1.87 0.82
N 0.33 3.91 1.60
C 0.05 -2.15 -1.80
H 0.58 0.46 -1.27
H 0.47 -1.83 -2.74
C 0.13 -0.07 -0.42
C -0.86 -3.59 -0.34
C 1.12 2.69 0.07

Structure: C(=N\c1cn[nH]c1)/c1cc[nH]c1

29
C7H16N4OS
H 0.04 -2.47 3.35
N 0.51 1.91 -0.99
C 1.01 0.50 0.93
H -1.03 1.63 -2.44
H 1.12 -1.66 0.95
H 0.20 2.67 -0.39
H 0.73 1.31 1.60
H -1.24 -1.89 0.11
H -0.11 3.13 -2.56
O 2.16 1.42 -5.14
N -0.71 -2.41 2.67
N -1.98 -2.58 3.31
H 1.20 0.42 -3.25
C 0.21 0.65 -0.36
H -1.97 -2.19 4.25
C -0.64 -1.10 2.02
H -0.97 -0.30 2.70
C 0.89 1.46 -3.34
N 1.31 2.17 -4.31
H 0.47 -0.16 -1.05
S -1.59 0.49 -0.01
C -0.03 2.07 -2.34
H -2.58 -1.33 1.12
H 2.06 0.62 0.67
H 1.44 -0.90 2.50
C 0.80 -0.85 1.61
H 2.41 2.06 -5.81
C -1.56 -1.11 0.81
H -2.15 -3.57 3.39

Structure: NN[C@H]1CC[C@H](NC/C=N/O)SC1

29
C7H16N4OS
H -2.02 0.72 -0.69
H 0.68 -2.40 -1.40
C -0.70 -0.66 0.28
H -0.26 2.41 -0.95
N -0.18 1.70 -0.23
H 2.72 -3.97 -0.83
C -0.94 0.53 -0.65
H -1.32 -1.48 -0.06
H 0.02 3.17 1.21
C 0.76 -1.09 0.32
H -2.50 3.27 0.58
H -0.25 1.56 1.86
N 2.67 -2.01 -1.02
S -0.51 0.12 -2.35
H 1.38 -0.25 0.66
N 2.92 -3.17 -0.25
H 2.30 -3.22 0.56
C -2.01 2.54 1.22
O -4.03 2.28 2.06
H 0.87 -1.89 1.05
C 1.19 -0.44 -2.07
H -4.42 1.74 2.75
C 1.28 -1.55 -1.04
H 1.80 0.42 -1.76
H 1.55 -0.79 -3.04
N -2.69 1.89 2.09
H 3.26 -1.28 -0.64
C -0.55 2.25 1.07
H -1.04 -0.40 1.29

Structure: NN[C@H]1CC[C@@H](NC/C=N/O)SC1

29
C7H16N4OS
C 2.45 1.54 -0.56
O 4.16 2.59 1.17
H -2.71 -1.89 1.02
H -4.91 -0.82 0.21
H 1.21 -0.57 0.39
H 4.83 2.80 1.83
N 1.55 0.64 -1.25
H -1.56 -2.71 -0.97
H -0.47 -2.52 0.39
C 0.63 -0.08 -0.40
N 4.38 1.22 0.96
H 0.59 -1.76 -1.69
C -2.14 -1.19 0.40
H -0.70 -0.61 -1.99
N -3.09 -0.63 -0.55
H 1.03 1.13 -1.97
C -1.07 -1.97 -0.34
H 2.91 2.20 -1.29
C -0.14 -1.12 -1.20
H -4.07 0.38 0.93
H 1.96 2.18 0.18
S -0.53 1.08 0.45
C -1.50 -0.16 1.34
H 3.65 -0.29 -0.11
H -0.86 -0.66 2.07
C 3.54 0.76 0.12
H -2.65 0.13 -1.05
N -4.27 -0.06 0.03
H -2.25 0.40 1.91

Structure: NN[C@H]1CC[C@@H](NC/C=N\O)SC1

36
C15H20S
C -0.94 -2.87 -0.59
H 1.07 -0.62 2.34
C -0.20 -2.18 0.55
H 1.24 -1.11 -0.64
C -0.51 3.82 1.36
H -1.82 2.45 0.35
C -0.40 -0.75 -2.73
H 0.48 -2.92 0.99
C 0.62 -0.93 0.24
C 1.39 1.78 1.20
C 0.77 4.02 1.88
H -2.93 -2.74 -1.41
H -0.92 -1.92 1.34
C 2.36 0.63 1.17
C 0.11 1.59 0.67
H 2.69 3.13 2.22
H -1.29 0.08 0.26
H -1.63 -2.36 -3.35
H -0.22 -3.20 -1.35
H -1.36 -3.79 -0.18
C -1.71 -1.52 -2.65
C -0.27 0.31 -0.04
C 1.61 -0.67 1.39
H 0.44 -1.38 -2.46
C 1.71 3.00 1.80
C -2.07 -2.08 -1.28
H -2.41 -1.28 -0.63
H 2.88 0.60 0.21
H -2.52 -0.89 -3.01
S -0.31 0.80 -1.81
H -1.25 4.61 1.42
H 3.12 0.78 1.94
H -0.23 -0.43 -3.76
C -0.83 2.61 0.76
H 1.03 4.96 2.35
H 2.30 -1.51 1.45

Structure: c1ccc2c(c1)CC[C@H]1CCCCCS[C@H]21

23
C10H10N2O
H 0.43 0.92 -1.76
H -1.52 2.57 2.58
C -1.07 0.86 1.37
C -0.07 0.15 0.75
O -0.40 -1.03 0.08
C 1.26 0.55 0.82
C 1.58 1.70 1.53
N 0.17 -2.20 -1.83
H -2.10 0.52 1.28
C -0.74 2.01 2.09
C 0.58 2.43 2.16
H 0.83 3.32 2.71
C -0.28 0.15 -2.07
H 0.63 -3.18 0.00
C -1.63 0.70 -1.95
H -0.68 -3.88 -0.95
C 0.29 -3.39 -1.01
H -0.08 -0.10 -3.11
H 2.03 -0.04 0.33
H 0.98 -4.07 -1.50
H 2.61 2.02 1.59
C -0.12 -1.11 -1.26
N -2.70 1.12 -1.85

Structure: C/N=C(/CC#N)Oc1ccccc1